Electron affinities of radicals, computed (gas phase, 298.15 K, ±1.8 kJ/mol)

radical	anion	electron affinity (kJ/mol)
OCCC(O)[S]	OCCC(O)[S-]	264.1
OC([S])c1ccncc1	OC([S-])c1ccncc1	279.4
[O]C(S)CCO	[O-]C(S)CCO	300.9